Calculated positions (nm), relaxed molecules. Atoms in the order of the SMILES, hydrogens last

C=C[C@@H](CO)O/C=C\c1ccc(N)cc1

C3 [C@@H]: H19, C4, O6 clockwise seen from C2
C7=C8 Z: O6 and C9 on the same side

atom	x (nm)	y (nm)	z (nm)
C1	-0.2193	0.0794	-0.2247
C2	-0.2948	-0.0245	-0.1898
C3	-0.2622	-0.1191	-0.0783
C4	-0.2290	-0.2576	-0.1303
O5	-0.2068	-0.3488	-0.0250
O6	-0.1475	-0.0781	-0.0045
C7	-0.1699	0.0202	0.0873
C8	-0.0721	0.0928	0.1432
C9	0.0716	0.0902	0.1178
C10	0.1344	0.0051	0.0256
C11	0.2716	0.0098	0.0059
C12	0.3517	0.0989	0.0776
N13	0.4889	0.1074	0.0530
C14	0.2903	0.1840	0.1697
C15	0.1531	0.1791	0.1888
H16	-0.2476	0.1432	-0.3072
H17	-0.1282	0.1032	-0.1714
H18	-0.3862	-0.0463	-0.2440
H19	-0.3472	-0.1274	-0.0095
H20	-0.3128	-0.2957	-0.1884
H21	-0.1419	-0.2499	-0.1959
H22	-0.1397	-0.3097	0.0316
H23	-0.2736	0.0351	0.1149
H24	-0.1059	0.1638	0.2175
H25	0.0754	-0.0650	-0.0311
H26	0.3175	-0.0566	-0.0662
H27	0.5425	0.1428	0.1305
H28	0.5295	0.0228	0.0165
H29	0.3503	0.2544	0.2259
H30	0.1077	0.2461	0.2608

CO[SiH2]CF

atom	x (nm)	y (nm)	z (nm)
C1	-0.0163	-0.1634	0.0946
O2	-0.1048	-0.0618	0.0496
Si3	-0.0694	0.0368	-0.0752
C4	0.0683	0.1575	-0.0315
F5	0.1866	0.0862	-0.0058
H6	0.0137	-0.2283	0.0121
H7	-0.0688	-0.2228	0.1688
H8	0.0730	-0.1202	0.1396
H9	-0.1908	0.1144	-0.1049
H10	-0.0251	-0.0416	-0.1925
H11	0.0886	0.2274	-0.1129
H12	0.0450	0.2158	0.0578